Computed bond lengths and angles of O[C@@]12N[C@@H](/C=C/c3nn[nH]n3)C[C@@H]1CCO2 (isolated molecules, atoms numbered as in the SMILES, hydrogens last):

bond	length (Å)
O1-C2	1.401
C2-N3	1.436
N3-C4	1.464
C4-C5	1.489
C5=C6	1.336
C6-C7	1.453
C7:N8	1.360
N8:N9	1.304
N9:N10	1.319
N10:N11	1.323
C4-C12	1.534
C12-C13	1.530
C13-C14	1.533
C14-C15	1.521
C15-O16	1.425
C13-C2	1.554
O16-C2	1.406
N11:C7	1.330

angle	value (degrees)
O1-C2-N3	110.8
O1-C2-C13	115.2
O1-C2-O16	107.0
N3-C2-C13	105.6
N3-C2-O16	112.0
C13-C2-O16	106.2
C2-N3-C4	107.1
N3-C4-C5	111.3
N3-C4-C12	100.9
C5-C4-C12	113.6
C4-C5-C6	123.5
C5-C6-C7	123.0
C6-C7-N8	124.8
C6-C7-N11	123.3